Acidities of CC(C)(N)C1CCCN1, calculated (gas phase, 298.15 K, ±2 kJ/mol):

ion formed: atom | deprotonation enthalpy (kJ/mol)
CC(C)(N)C1CCC[N-]1: N | 1600
CC(C)([NH-])C1CCCN1: N | 1618